Calculated positions (Å), a relaxed molecule. Atoms in no particular order

atom x y z
H1 1.367 1.622 0.351
H2 2.241 -1.087 1.447
C3 1.643 -0.397 2.047
C4 -0.432 0.994 -0.637
O5 0.497 0.025 1.329
H6 1.295 -0.899 2.943
H7 2.255 0.463 2.326
O8 -1.833 -0.809 0.244
C9 0.840 0.691 0.126
C10 -1.271 -0.268 -0.920
H11 -1.071 1.670 -0.070
N12 -3.232 0.435 -2.528
N13 0.308 -2.029 -2.098
H14 -0.173 1.472 -1.582
H15 1.504 0.056 -0.469
C16 -0.418 -1.274 -1.610
H17 -1.135 -0.762 0.918
C18 -2.386 0.097 -1.819

Bonds of each atom but hydrogen, with their lengths:
C3: H2 1.093, O5 1.417, H6 1.084, H7 1.092
C4: C9 1.514, C10 1.542, H11 1.089, H14 1.090
O5: C3 1.417, C9 1.417
O8: C10 1.401, H17 0.971
C9: H1 1.093, C4 1.514, O5 1.417, H15 1.095
C10: C4 1.542, O8 1.401, C16 1.489, C18 1.478
N12: C18 1.154
N13: C16 1.156
C16: C10 1.489, N13 1.156
C18: C10 1.478, N12 1.154

Triple bonds: N12#C18, N13#C16

SMILES: COCCC(O)(C#N)C#N

Atoms in the order of the SMILES: C3, O5, C9, C4, C10, O8, C16, N13, C18, N12